Reaction enthalpies from bond strengths (calculated, isolated molecules, 298.15 K, bond dissociation enthalpies in kJ/mol, ±2 kJ/mol)

N#CCCCCCCN + methane (C) → CCCCCCCC#N + ammonia (N): ΔH -27.1 kJ/mol
  broken: C-N in N#CCCCCCCN 356.6, C-H in methane (C) 438.0
  formed: C-C in CCCCCCCC#N 373.1, N-H in ammonia (N) 448.6